# Enthalpies of isomers (calculated, isolated molecules, 298.15 K)

## C6H8O2 (±0.4 kcal/mol)

isomer: relative enthalpy (kcal/mol)
CO[C@@H]1C=C1C(C)=O: 50.2
CC#C[C@@H]1O[C@H]1CO: 49.0
C#C/C=C(\O)CCO: 29.9
O=C1CC[C@@H]1[C@H]1CO1: 28.0
C=CC(=C)OC(C)=O: 0.0

## C13H17FN4O4S (±1 kcal/mol)

N[C@@](O)(c1ccnc([N+](=O)[O-])c1F)[C@H]1C[C@@H]2NCS[C@]2(CO)C1: 2.4
O=C(Nc1c(CF)ccc(NO)c1/C=N\O)N[C@@H]1CCOCS1: 0.0